**Isomers (calculated, isolated molecules, 298.15 K)**

**C14H13NO2S (±1.2 kJ/mol)**

| isomer | relative enthalpy (kJ/mol) |
| --- | --- |
| C#CC/C=C\S[C@H](C=C)c1ccc([N+](=O)[O-])cc1 | 0.0 |
| C#CC/C=C/S[C@H](C=C)c1ccc([N+](=O)[O-])cc1 | 0.7 |

**C6H11BrO2 (±0.8 kJ/mol)**

| isomer | relative enthalpy (kJ/mol) |
| --- | --- |
| OC[C@H](Br)CC[C@@H]1CO1 | 0.0 |
| OC[C@H](Br)CC[C@H]1CO1 | 1.7 |

**C12H18N4O4 (±4 kJ/mol)**

| isomer | relative enthalpy (kJ/mol) |
| --- | --- |
| CC(=O)N[C@H]1N[C@H](Oc2ncc[nH]2)CC[C@@H]2OCO[C@H]12 | 0.0 |
| O=C(O)c1coc(/C(=N/O)NCN2CCCCCC2)n1 | 143.2 |

**C5H6FNS (±1.5 kJ/mol)**

| isomer | relative enthalpy (kJ/mol) |
| --- | --- |
| CCc1scnc1F | 0.0 |
| Cc1csc(F)c1N | 26.8 |